Relaxed molecules, computed positions (Å). Atoms in no particular order

atom x y z
N1 0.256 0.618 0.484
H2 0.646 2.095 1.879
H3 -2.034 -1.199 -3.806
C4 0.877 0.317 -0.588
C5 0.202 -0.230 -1.723
H6 -1.268 -0.187 2.596
C7 -0.952 -1.265 -3.892
C8 1.069 1.142 1.559
H9 1.957 0.461 -0.689
H10 -0.788 -0.566 4.264
H11 2.116 1.291 1.276
H12 -0.641 -0.732 -4.788
H13 -0.679 -2.313 -4.008
C14 -0.308 -0.700 -2.712
C15 -0.644 0.117 3.430
S16 1.094 0.022 2.971
H17 -0.902 1.126 3.746

Bonds of each atom but hydrogen, with their lengths:
N1: C4 1.275, C8 1.446
C4: N1 1.275, C5 1.429, H9 1.094
C5: C4 1.429, C14 1.208
C7: H3 1.087, H12 1.088, H13 1.089, C14 1.458
C8: N1 1.446, H2 1.091, H11 1.095, S16 1.802
C14: C5 1.208, C7 1.458
C15: H6 1.085, H10 1.088, S16 1.800, H17 1.088
S16: C8 1.802, C15 1.800

Double bond: N1=C4
Triple bond: C5#C14

C4=N1 E: C5 and C8 on opposite sides

SMILES: CC#C/C=N/CSC

Atoms in the order of the SMILES: C7, C14, C5, C4, N1, C8, S16, C15


atom x y z
C1 0.718 -0.071 -0.562
C2 -1.290 0.291 0.729
H3 -0.941 -0.456 1.433
N4 3.382 -0.242 -2.717
H5 4.273 -0.675 -2.865
O6 3.031 -1.372 -0.786
H7 -3.301 -0.884 2.481
C8 2.671 -0.559 -1.613
C9 -0.541 0.595 -0.347
H10 3.033 0.458 -3.342
H11 -4.176 0.580 2.956
S12 -2.817 1.023 1.088
H13 -0.854 1.335 -1.072
C14 -3.215 0.189 2.634
N15 1.455 0.196 -1.578
H16 -2.468 0.407 3.392
H17 1.041 -0.816 0.169

Bonds of each atom but hydrogen, with their lengths:
C1: C9 1.440, N15 1.283, H17 1.093
C2: H3 1.084, C9 1.346, S12 1.731
N4: H5 1.002, C8 1.351, H10 1.001
O6: C8 1.214
C8: N4 1.351, O6 1.214, N15 1.432
C9: C1 1.440, C2 1.346, H13 1.082
S12: C2 1.731, C14 1.801
C14: H7 1.087, H11 1.086, S12 1.801, H16 1.086
N15: C1 1.283, C8 1.432

Double bonds: C1=N15, C2=C9, O6=C8

C2=C9 E: S12 and C1 on opposite sides
C1=N15 E: C9 and C8 on opposite sides

SMILES: CS/C=C/C=N/C(N)=O

Atoms in the order of the SMILES: C14, S12, C2, C9, C1, N15, C8, N4, O6


atom x y z
N1 1.241 -0.713 0.567
S2 -2.400 0.696 -2.933
H3 2.279 -0.587 2.933
H4 -0.138 0.647 1.520
C5 -0.550 0.042 -0.974
C6 1.391 0.014 2.812
H7 -0.501 -0.729 -2.934
C8 -1.012 -0.082 -2.230
H9 1.029 0.592 3.649
H10 -2.754 1.394 -1.848
H11 1.084 -1.308 -1.350
C12 0.640 -0.691 -0.571
C13 0.755 0.040 1.637
H14 -1.063 0.687 -0.274

Bonds of each atom but hydrogen, with their lengths:
N1: C12 1.287, C13 1.396
S2: C8 1.740, H10 1.338
C5: C8 1.344, C12 1.455, H14 1.081
C6: H3 1.079, H9 1.080, C13 1.336
C8: S2 1.740, C5 1.344, H7 1.084
C12: N1 1.287, C5 1.455, H11 1.088
C13: N1 1.396, H4 1.086, C6 1.336

Double bonds: N1=C12, C5=C8, C6=C13

N1=C12 Z: C13 and C5 on the same side
C5=C8 E: C12 and S2 on opposite sides

SMILES: C=C/N=C\C=C\S

Atoms in the order of the SMILES: C6, C13, N1, C12, C5, C8, S2


atom x y z
C1 2.824 -0.938 1.337
C2 -1.680 -1.020 -1.096
H3 -4.889 0.146 -3.095
H4 3.654 0.703 3.122
C5 -3.323 0.570 -1.877
O6 2.107 0.227 1.689
H7 -2.827 2.628 -1.516
H8 -3.496 -1.559 -2.099
H9 3.075 -0.935 0.274
C10 -2.514 1.599 -1.391
O11 4.880 -1.947 1.931
C12 -2.886 -0.747 -1.726
C13 -1.307 1.317 -0.768
H14 -4.631 1.769 -2.860
C15 -0.871 0.000 -0.592
C16 0.941 0.444 1.023
N17 -4.564 0.851 -2.453
H18 -0.686 2.138 -0.438
H19 0.844 -1.279 -0.180
H20 2.240 -1.835 1.553
C21 4.116 -1.023 2.125
N22 4.323 -0.035 3.020
H23 -1.364 -2.050 -0.987
H24 0.484 1.365 1.354
C25 0.386 -0.336 0.088
H26 5.166 -0.050 3.562

Bonds of each atom but hydrogen, with their lengths:
C1: O6 1.413, H9 1.092, H20 1.092, C21 1.516
C2: C12 1.388, C15 1.396, H23 1.083
C5: C10 1.396, C12 1.396, N17 1.397
O6: C1 1.413, C16 1.360
C10: C5 1.396, H7 1.083, C13 1.387
O11: C21 1.215
C12: C2 1.388, C5 1.396, H8 1.082
C13: C10 1.387, C15 1.398, H18 1.081
C15: C2 1.396, C13 1.398, C25 1.468
C16: O6 1.360, H24 1.080, C25 1.338
N17: H3 1.007, C5 1.397, H14 1.006
C21: C1 1.516, O11 1.215, N22 1.349
N22: H4 1.001, C21 1.349, H26 1.002
C25: C15 1.468, C16 1.338, H19 1.082

Double bonds: O11=C21, C16=C25
Aromatic bonds: C2:C12, C2:C15, C5:C10, C5:C12, C10:C13, C13:C15

C16=C25 E: O6 and C15 on opposite sides

SMILES: NC(=O)CO/C=C/c1ccc(N)cc1

Atoms in the order of the SMILES: N22, C21, O11, C1, O6, C16, C25, C15, C13, C10, C5, N17, C12, C2